## Calculated enthalpies of isomers (gas phase, 298.15 K)

### C5H4ClF3O2 (±0.2 kcal/mol)

isomer: enthalpy above the lowest of these (kcal/mol)
O=C(/C=C/Cl)COC(F)(F)F: 0.0
O=C(/C=C\Cl)COC(F)(F)F: 3.0

### C9H22N3P (±0.2 kcal/mol)

CN(CP(C)C)[C@@H]1CC[C@@H](NN)C1: 0.0
CN(CP(C)C)[C@@H]1CC[C@H](NN)C1: 0.0

### C15H20OS (±0.7 kcal/mol)

O[C@@H](C1CCCC1)[C@@H]1CCSc2ccccc21: 0.0
c1ccc(CO[C@@]23CCCC[C@H]2CCS3)cc1: 3.4
O=C(C[C@@H]1CCCCCSC1)c1ccccc1: 7.3
C[C@@]1(/C=C/c2ccc(S)cc2)CCCOCC1: 25.2
C(=C/[C@@H]1CCCC[C@H]2COC[C@H]21)/c1ccsc1: 28.8
CSc1ccccc1CO[C@@H]1CC[C@H]2CC[C@H]21: 30.6

### C5H6O5 (±0.5 kcal/mol)

O=C(O)C/C=C\C(=O)OO: 0.0
COC(=O)/C=C/C(=O)OO: 11.2

### C19H28N2O2Si (±0.3 kcal/mol)

Cc1cccc2nc(O[C@@H](O)[C@@H]3CCC[C@H]([Si](C)(C)C)C3)cnc12: 0.0
Cc1cccc2nc(O[C@@H](O)[C@H]3CCC[C@@H]([Si](C)(C)C)C3)cnc12: 0.3
Cc1cccc2nc(O[C@@H](O)[C@@H]3CCC[C@@H]([Si](C)(C)C)C3)cnc12: 1.3

### C10H11N3 (±0.6 kcal/mol)

NCc1ccc2ccc(N)nc2c1: 0.0
NCc1ccc2ccc(N)cc2n1: 4.1
Nc1nc2ccc(C3CC3)cc2[nH]1: 17.0
NCc1cc(-c2ccccc2)n[nH]1: 20.6
NCc1cc(-c2ccccc2)[nH]n1: 22.3